Tautomers (computed, isolated molecules, 298.15 K, ±0.02 eV)

tautomer A: tautomer B; ΔH (A to B) (eV); ΔG (A to B) (eV); B at equilibrium (%)
O=C(NC(S)C(F)(F)F)c1ccccc1: OC(=NC(S)C(F)(F)F)c1ccccc1; 0.454; 0.472; <1
OCc1cnnc2c(F)ccc(O)c12: O=c1ccc(F)c2[nH]ncc(CO)c1-2; 0.319; 0.310; <1
CC(C)(C#N)C[N+](=O)[O-]: CC(C)(C#N)C=[N+]([O-])O; 0.516; 0.512; <1
O=CCC(=O)C=CO: O=CCC(=O)CC=O; 0.168; 0.136; <1
O=CCC(=O)C=CO: O=C(C=CO)C=CO; -0.210; -0.133; >99
O=CCC(=O)C=CO: O=CC=C(O)C=CO; 0.280; 0.291; <1
O=CCC(=O)C=CO: O=CC=C(O)CC=O; 0.023; 0.023; 29
O=CCCCCCC(F)(F)F: OC=CCCCCC(F)(F)F; 0.362; 0.381; <1
NC1CC([N+](=O)[O-])CCC1=O: NC1=C(O)CCC(=[N+]([O-])O)C1; 0.681; 0.692; <1
NC1CC([N+](=O)[O-])CCC1=O: N=C1CC(=[N+]([O-])O)CCC1O; 0.668; 0.698; <1
NC1CC([N+](=O)[O-])CCC1=O: NC1=C(O)CCC([N+](=O)[O-])C1; 0.188; 0.205; <1
NC1CC([N+](=O)[O-])CCC1=O: NC1=CC(=[N+]([O-])O)CCC1O; 0.506; 0.526; <1
CC(=O)ON1CCCC1=O: C=C(O)ON1CCCC1=O; 0.986; 1.021; <1
CC(=O)ON1CCCC1=O: CC(=O)ON1CCC=C1O; 0.866; 0.868; <1
CC(=O)ON1CCCC1=O: C=C(O)ON1CCC=C1O; 1.934; 1.950; <1
CS(=O)(=O)CNC(=O)c1cccc(C2CC2)c1: CS(=O)(=O)CN=C(O)c1cccc(C2CC2)c1; 0.459; 0.489; <1